A distorted molecule: computed forces (eV/Å, ±0.009) and positions (Å); atoms in the order of the SMILES, hydrogens last

## C[C@@H](c1ccccc1)S(C)(=O)=O

Energy above the relaxed shape: 0.360 eV

atom Fx Fy Fz x y z
C1 -0.520 0.343 0.220 -1.943 0.883 -1.378
C2 1.477 -1.221 -1.788 -1.261 0.488 -0.059
C3 -0.368 0.815 0.609 -0.076 -0.501 -0.314
C4 -1.238 1.105 -0.130 1.007 -0.132 -1.133
C5 0.699 2.002 -1.491 2.049 -1.014 -1.323
C6 1.739 -3.031 1.378 2.044 -2.210 -0.724
C7 -1.363 0.089 -0.165 1.054 -2.572 0.171
C8 0.216 0.538 -0.557 -0.044 -1.733 0.371
S9 -0.838 -0.637 -0.090 -0.757 1.954 0.799
C10 1.121 0.175 1.407 0.106 1.328 2.169
O11 -0.136 0.440 0.269 -1.979 2.536 1.262
O12 0.561 0.478 -0.394 0.133 2.701 -0.018
H13 0.042 0.014 0.352 -2.304 0.008 -1.926
H14 0.255 0.210 -0.103 -1.249 1.389 -2.030
H15 0.345 -0.342 -0.060 -2.790 1.566 -1.190
H16 -0.705 -0.254 0.729 -1.949 -0.020 0.569
H17 0.127 -0.974 0.491 0.986 0.866 -1.628
H18 -0.262 -0.059 0.137 2.884 -0.731 -1.964
H19 -0.959 0.715 -0.084 2.915 -2.905 -0.837
H20 0.366 -0.356 0.270 1.007 -3.546 0.610
H21 0.283 0.093 -0.119 -0.877 -2.031 1.009
H22 -0.823 0.241 -0.009 1.062 0.834 1.897
H23 0.130 -0.045 -0.362 -0.545 0.688 2.773
H24 -0.147 -0.342 -0.510 0.347 2.201 2.812